Effects of one substituent, calculated (gas phase, 298.15 K, ±0.5 kcal/mol)

**Bond dissociation enthalpy**

substituent	molecule	product	bond dissociation enthalpy (kcal/mol)
dimethylphosphino	CP(C)CC(=O)OC(=O)CC#N	CP(C)CC(=O)OC(=O)[CH]C#N + [H]	91.2
propargyl	C#CCCC(=O)OC(=O)CC#N	C#CCCC(=O)OC(=O)[CH]C#N + [H]	91.5
H	CC(=O)OC(=O)CC#N	CC(=O)OC(=O)[CH]C#N + [H]	91.5
cyano	N#CCC(=O)OC(=O)CC#N	N#C[CH]C(=O)OC(=O)CC#N + [H]	91.8
formyl	N#CCC(=O)OC(=O)CC=O	N#C[CH]C(=O)OC(=O)CC=O + [H]	91.9
2-thienyl	N#CCC(=O)OC(=O)Cc1cccs1	N#C[CH]C(=O)OC(=O)Cc1cccs1 + [H]	92.0

**Deprotonation enthalpy**

substituent	molecule	product	deprotonation enthalpy (kcal/mol)
nitro	CCc1ccc([N+](=O)[O-])[nH]1	CCc1ccc([N+](=O)[O-])[n-]1	336.6
cyano	CCc1ccc(C#N)[nH]1	CCc1ccc(C#N)[n-]1	338.8
carboxy	CCc1ccc(C(=O)O)[nH]1	CCc1ccc(C(=O)O)[n-]1	339.3
formyl	CCc1ccc(C=O)[nH]1	CCc1ccc(C=O)[n-]1	344.9
carbamoyl	CCc1ccc(C(N)=O)[nH]1	CCc1ccc(C(N)=O)[n-]1	344.9
acetoxy	CCc1ccc(OC(C)=O)[nH]1	CCc1ccc(OC(C)=O)[n-]1	345.1
bromo	CCc1ccc(Br)[nH]1	CCc1ccc(Br)[n-]1	345.8
chloro	CCc1ccc(Cl)[nH]1	CCc1ccc(Cl)[n-]1	346.7
acetyl	CCc1ccc(C(C)=O)[nH]1	CCc1ccc(C(C)=O)[n-]1	346.9
acetamido	CCc1ccc(NC(C)=O)[nH]1	CCc1ccc(NC(C)=O)[n-]1	348.5
methylthio	CCc1ccc(SC)[nH]1	CCc1ccc(SC)[n-]1	348.6
methoxycarbonyl	CCc1ccc(C(=O)OC)[nH]1	CCc1ccc(C(=O)OC)[n-]1	349.2
hydroxymethyl	CCc1ccc(CO)[nH]1	CCc1ccc(CO)[n-]1	350.5
hydroxy	CCc1ccc(O)[nH]1	CCc1ccc(O)[n-]1	351.4
benzyl	CCc1ccc(Cc2ccccc2)[nH]1	CCc1ccc(Cc2ccccc2)[n-]1	353.6
methoxy	CCc1ccc(OC)[nH]1	CCc1ccc(OC)[n-]1	353.9
dimethylamino	CCc1ccc(N(C)C)[nH]1	CCc1ccc(N(C)C)[n-]1	354.6
cyclopropyl	CCc1ccc(C2CC2)[nH]1	CCc1ccc(C2CC2)[n-]1	355.3
isopropyl	CCc1ccc(C(C)C)[nH]1	CCc1ccc(C(C)C)[n-]1	355.9
amino	CCc1ccc(N)[nH]1	CCc1ccc(N)[n-]1	356.5